# Geometry, computed (gas phase, Å, at the energy minimum)

## C[C@@](CO)(B(O)O)c1snnc1/N=N/c1ncno1, C7H9BN6O4S

Rotational constants (GHz): 0.662, 0.237, 0.189

28
C[C@@](CO)(B(O)O)c1snnc1/N=N/c1ncno1 C7H9BN6O4S
C 1.381 -0.185 -2.217
C 0.320 -0.839 -1.316
C 0.126 -2.302 -1.709
O -0.258 -2.353 -3.080
B 0.759 -0.771 0.231
O 0.078 -1.595 1.087
O 1.864 -0.049 0.561
C -0.980 -0.097 -1.490
S -2.047 -0.171 -2.799
N -3.091 1.010 -2.137
N -2.679 1.437 -1.008
C -1.507 0.845 -0.621
N -0.836 1.072 0.562
N -1.316 1.919 1.358
C -0.539 1.975 2.523
N 0.459 1.244 2.939
C 0.717 1.821 4.154
N -0.052 2.824 4.471
O -0.904 2.928 3.372
H 1.528 0.856 -1.935
H 1.088 -0.236 -3.264
H 2.333 -0.700 -2.095
H 1.069 -2.835 -1.560
H -0.635 -2.758 -1.074
H -0.575 -3.235 -3.278
H 0.329 -1.474 2.005
H 1.876 0.181 1.496
H 1.495 1.487 4.820

## NC(=O)/C(=C/c1cccnn1)[C@@H]1CCCO1, C11H13N3O2

Rotational constants (GHz): 0.834, 0.363, 0.272

29
NC(=O)/C(=C/c1cccnn1)[C@@H]1CCCO1 C11H13N3O2
N 2.274 2.443 0.117
C 0.979 2.453 -0.280
O 0.391 3.480 -0.572
C 0.279 1.108 -0.299
C -0.979 1.151 -0.768
C -1.953 0.065 -0.895
C -2.968 0.174 -1.858
C -3.866 -0.859 -1.962
C -3.698 -1.934 -1.090
N -2.736 -1.991 -0.174
N -1.867 -0.988 -0.071
C 0.918 -0.138 0.241
C 0.929 -0.231 1.776
C 2.250 -0.964 2.085
C 2.817 -1.266 0.698
O 2.296 -0.246 -0.148
H 2.767 3.314 0.035
H 2.773 1.567 0.101
H -1.314 2.123 -1.112
H -3.020 1.048 -2.491
H -4.670 -0.852 -2.682
H -4.360 -2.788 -1.110
H 0.390 -1.005 -0.155
H 0.047 -0.769 2.114
H 0.919 0.762 2.221
H 2.928 -0.317 2.639
H 2.101 -1.872 2.665
H 2.473 -2.241 0.339
H 3.902 -1.227 0.637

## NC(=O)/C(=C\c1cccnn1)[C@@H]1CCCO1, C11H13N3O2

Rotational constants (GHz): 0.988, 0.314, 0.257

29
NC(=O)/C(=C\c1cccnn1)[C@@H]1CCCO1 C11H13N3O2
N 2.199 1.572 -0.544
C 1.882 0.320 -0.922
O 2.569 -0.340 -1.692
C 0.579 -0.266 -0.441
C -0.044 -0.143 0.743
C 0.248 0.635 1.955
C -0.173 0.115 3.191
C 0.077 0.854 4.319
C 0.725 2.078 4.148
N 1.093 2.548 2.963
N 0.846 1.826 1.872
C 0.006 -1.213 -1.473
C -0.367 -0.505 -2.783
C -1.570 -1.313 -3.253
C -2.249 -1.612 -1.930
O -1.185 -1.852 -1.010
H 3.107 1.899 -0.826
H 1.720 2.001 0.243
H -0.910 -0.787 0.852
H -0.672 -0.842 3.229
H -0.213 0.515 5.302
H 0.956 2.720 4.986
H 0.754 -1.982 -1.668
H 0.467 -0.493 -3.478
H -0.663 0.526 -2.578
H -2.211 -0.772 -3.946
H -1.246 -2.241 -3.724
H -2.882 -2.496 -1.941
H -2.844 -0.755 -1.597

## CS(=O)(=O)[C@@H]1C[C@@H]1C(=O)O, C5H8O4S

Rotational constants (GHz): 2.011, 0.970, 0.851

18
CS(=O)(=O)[C@@H]1C[C@@H]1C(=O)O C5H8O4S
C -1.969 1.196 -0.209
S -0.641 0.626 -1.216
O -0.815 -0.782 -1.441
O -0.494 1.520 -2.324
C 0.770 0.814 -0.186
C 1.890 -0.173 -0.388
C 1.091 -0.214 0.869
C 0.139 -1.330 1.171
O -0.880 -1.183 1.796
O 0.574 -2.516 0.734
H -2.866 1.096 -0.815
H -2.025 0.572 0.680
H -1.796 2.240 0.037
H 1.009 1.848 0.015
H 1.700 -0.965 -1.097
H 2.896 0.212 -0.354
H 1.526 0.196 1.770
H -0.111 -3.160 0.958

## C[C@@H](C=O)C1CC1, C6H10O

Rotational constants (GHz): 5.082, 1.753, 1.405

17
C[C@@H](C=O)C1CC1 C6H10O
C -1.364 0.459 -1.297
C -0.219 -0.306 -0.659
C 0.878 -0.619 -1.648
O 0.862 -0.308 -2.814
C 0.387 0.422 0.518
C -0.262 0.303 1.866
C 1.067 -0.354 1.611
H -2.155 0.628 -0.568
H -1.017 1.424 -1.663
H -1.774 -0.084 -2.146
H -0.573 -1.277 -0.288
H 1.746 -1.157 -1.223
H 0.814 1.388 0.278
H -1.130 -0.336 1.936
H -0.284 1.174 2.501
H 1.943 0.074 2.074
H 1.081 -1.431 1.523

## S=C(NCc1ccccc1)Nc1ccco1, C12H12N2OS

Rotational constants (GHz): 0.617, 0.293, 0.216

28
S=C(NCc1ccccc1)Nc1ccco1 C12H12N2OS
S 0.895 -1.916 -3.386
C 0.705 -1.719 -1.747
N 0.490 -0.539 -1.147
C 0.458 0.724 -1.865
C -0.135 1.783 -0.978
C 0.622 2.874 -0.561
C 0.068 3.843 0.271
C -1.248 3.723 0.698
C -2.012 2.633 0.288
C -1.458 1.671 -0.546
N 0.756 -2.810 -0.915
C 0.539 -2.838 0.449
C -0.306 -2.184 1.292
C -0.009 -2.689 2.602
C 0.967 -3.610 2.446
O 1.328 -3.704 1.130
H 0.532 -0.498 -0.140
H -0.138 0.576 -2.765
H 1.462 1.006 -2.188
H 1.648 2.966 -0.892
H 0.665 4.687 0.586
H -1.679 4.474 1.344
H -3.038 2.538 0.613
H -2.054 0.828 -0.873
H 0.997 -3.671 -1.378
H -1.069 -1.479 1.016
H -0.479 -2.408 3.527
H 1.491 -4.260 3.120